Bond dissociation enthalpies of CC(=O)OOC(=O)CC(C)C, calculated (isolated molecules, 298.15 K, some bonds left out, machine-learned potential, ±0.02 eV):

{"bond": "C-O", "radicals_formed": "C[C]=O + CC(C)CC(=O)O[O]", "bond_dissociation_enthalpy_ev": 3.747}
{"bond": "O-O", "radicals_formed": "CC([O])=O + CC(C)CC([O])=O", "bond_dissociation_enthalpy_ev": 1.547}
{"bond": "C-O", "radicals_formed": "CC(=O)O[O] + CC(C)C[C]=O", "bond_dissociation_enthalpy_ev": 3.744}
{"bond": "C-C", "radicals_formed": "[CH2]C(=O)OOC(C)=O + C[CH]C", "bond_dissociation_enthalpy_ev": 3.739}
{"bond": "C-C", "radicals_formed": "C[CH]CC(=O)OOC(C)=O + [CH3]", "bond_dissociation_enthalpy_ev": 3.871}
{"bond": "C-H", "radicals_formed": "[CH2]C(=O)OOC(=O)CC(C)C + [H]", "bond_dissociation_enthalpy_ev": 4.308}
{"bond": "C-H", "radicals_formed": "CC(=O)OOC(=O)[CH]C(C)C + [H]", "bond_dissociation_enthalpy_ev": 4.143}
{"bond": "C-H", "radicals_formed": "C[C](C)CC(=O)OOC(C)=O + [H]", "bond_dissociation_enthalpy_ev": 4.193}
{"bond": "C-H", "radicals_formed": "[CH2]C(C)CC(=O)OOC(C)=O + [H]", "bond_dissociation_enthalpy_ev": 4.427}